Geometry (calculated, gas phase, Å, at the energy minimum)

38
C14H20N2O2
C -1.7475 2.7279 -0.8509
H -2.1775 1.9282 -2.7834
C -2.1231 0.4085 -1.2443
H 2.5457 1.6447 -0.4314
C 1.8538 0.8902 -0.8095
H 3.7193 -1.0241 -1.3856
H -0.4570 -2.7491 -0.9667
C 3.5187 -0.8990 -0.3207
H 0.8900 0.1686 1.6373
H -2.3386 -0.4070 -1.9211
C 1.8713 -0.2405 1.4175
H 1.9689 -1.1821 1.9580
H -2.5532 -1.2628 1.5842
H 0.2373 -3.3923 1.9068
C -1.9323 0.1447 0.1096
C -1.5524 2.5029 0.5044
O -1.3440 4.9795 -0.5680
C -1.6477 1.2024 0.9751
H 4.2169 -0.1585 0.0712
H 1.4958 -1.7871 -1.6975
C -0.7617 -3.0243 1.6847
N -0.6590 -1.7830 0.9260
H -2.5389 -1.9045 -0.0630
H 0.8353 1.2480 -0.6573
N -1.6455 4.1002 -1.3619
H 2.6320 0.4488 1.7891
H -1.3061 -3.8064 1.1346
H 3.7135 -1.8495 0.1772
H -1.3331 3.3325 1.1576
C -1.9964 -1.2583 0.6460
H -1.4943 1.0005 2.0268
H 2.0215 0.7826 -1.8820
O -1.8672 4.2810 -2.5504
C -2.0339 1.7044 -1.7383
C 2.0760 -0.4411 -0.0813
C 0.0284 -2.0266 -0.3024
H -1.2822 -2.8331 2.6216
C 1.1671 -1.4663 -0.7121
SMILES: CN(/C=C\C(C)(C)C)Cc1ccc([N+](=O)[O-])cc1

20
C6H7F6N
H -0.6008 -0.7142 -2.4713
F -1.1059 -3.1580 -1.8747
C -0.9617 -2.1712 -0.9843
C 1.4844 0.6614 1.3038
C 0.7137 1.6841 2.0499
H 1.8724 -0.7895 -0.1005
F -0.5643 1.3323 2.2777
H -1.7103 0.7758 0.1778
H 0.8482 -1.5060 -1.8391
F 0.6621 2.8889 1.4408
H -1.4320 1.1225 -1.5348
F 1.2761 1.8969 3.2457
C -0.9542 1.0335 -0.5615
N 0.0973 0.0373 -0.6618
F -0.4138 -2.6905 0.1153
H -0.5177 1.9932 -0.3042
C 1.1549 -0.0352 0.1978
F -2.1828 -1.7374 -0.6582
H 2.4410 0.4360 1.7458
C -0.1066 -1.0600 -1.5642
SMILES: CN(/C=C\C(F)(F)F)CC(F)(F)F

24
C8H12F3N
C 1.3811 -0.5865 1.1597
F -2.6407 1.6587 0.0510
H 3.5366 -1.0487 0.9337
H -0.1633 1.7172 -0.1516
H 0.9490 -2.0231 -0.3681
H 1.9465 1.2108 2.3413
C -1.2994 -0.9687 -0.6602
C 2.7935 -0.7270 1.6492
H -3.3339 -1.3621 -0.6611
C 1.0750 -0.9439 -0.2705
C 2.1954 0.6390 1.4610
C -3.1748 0.7757 -0.8156
H 2.5450 1.2238 0.6226
H -1.1511 -2.0313 -0.5085
N -0.1222 -0.3068 -0.7918
H 2.9503 -1.0803 2.6560
H -0.7823 1.4040 -1.7809
C -0.0334 1.1148 -1.0510
F -3.0552 1.3476 -2.0354
F -4.4894 0.7317 -0.5572
H 0.5962 -0.8301 1.8639
C -2.5939 -0.5807 -0.7163
H 0.9505 1.3202 -1.4694
H 1.9204 -0.6544 -0.9008
SMILES: CN(/C=C\C(F)(F)F)CC1CC1